Conformers (computed, gas phase, atoms numbered as in the SMILES, hydrogens last, ±0.1 kcal/mol)

**CCN[C@@]1(CN)C[C@H]1NS(=O)(=O)[C@H]1C[C@@H]2CCCO[C@@H]2O1**

{"conformer": "1", "shape": "C1-C2-N3-C4 177°; C2-N3-C4-C5 -90°; N3-C4-C5-N6 63°; C4-C5-N6-H30 -178°; C7-C8-N9-S10 -73°; C14 on C15 equatorial; O21 on C20 axial; hydrogen bond N9-H···N3 2.14 Å", "relative_energy_kcal_per_mol": 0.00}
{"conformer": "2", "shape": "C1-C2-N3-C4 -175°; C2-N3-C4-C5 -68°; N3-C4-C5-N6 176°; C4-C5-N6-H30 -85°; C7-C8-N9-S10 148°; C14 on C15 equatorial; O21 on C20 axial", "relative_energy_kcal_per_mol": 1.38}
{"conformer": "3", "shape": "C1-C2-N3-C4 68°; C2-N3-C4-C5 42°; N3-C4-C5-N6 60°; C4-C5-N6-H30 66°; C7-C8-N9-S10 -70°; hydrogen bond N9-H···N3 2.19 Å", "relative_energy_kcal_per_mol": 2.54}
{"conformer": "4", "shape": "C1-C2-N3-C4 -69°; C2-N3-C4-C5 -56°; N3-C4-C5-N6 -54°; C4-C5-N6-H30 -166°; C7-C8-N9-S10 -106°", "relative_energy_kcal_per_mol": 4.71}
{"conformer": "5", "shape": "C1-C2-N3-C4 83°; C2-N3-C4-C5 -70°; N3-C4-C5-N6 -49°; C4-C5-N6-H30 65°; C7-C8-N9-S10 -166°; C14 on C15 axial; O21 on C20 equatorial", "relative_energy_kcal_per_mol": 5.11}

**CCc1c(/C(=N/O)[N+](=O)[O-])ccc2ncoc12**

{"conformer": "1", "shape": "C1-C2-C3-C4 -98°; C3-C4-C5-N6 43°; C5-N6-O7-H23 -179°; C4-C5-N8-O9 86°", "relative_energy_kcal_per_mol": 0.00}
{"conformer": "2", "shape": "C1-C2-C3-C4 73°; C3-C4-C5-N6 47°; C5-N6-O7-H23 -179°; C4-C5-N8-O9 86°", "relative_energy_kcal_per_mol": 0.35}
{"conformer": "3", "shape": "C1-C2-C3-C4 100°; C3-C4-C5-N6 133°; C5-N6-O7-H23 180°; C4-C5-N8-O9 116°", "relative_energy_kcal_per_mol": 0.71}

**CCc1c(/C(=N\O)[N+](=O)[O-])ccc2ncoc12**

{"conformer": "1", "shape": "C1-C2-C3-C4 -97°; C3-C4-C5-N6 -70°; C5-N6-O7-H23 -179°; C4-C5-N8-O9 -35°", "relative_energy_kcal_per_mol": 0.00}
{"conformer": "2", "shape": "C1-C2-C3-C4 81°; C3-C4-C5-N6 -115°; C5-N6-O7-H23 179°; C4-C5-N8-O9 24°", "relative_energy_kcal_per_mol": 0.10}

**O=C[C@@H]1CSC[C@H]2SCC[C@@H](CCO)[C@@H]2[C@@]1([N+](=O)[O-])C(F)(F)F**

{"conformer": "1", "shape": "O1-C2-C3-C4 60°; C10-C11-C12-C13 -59°; C11-C12-C13-O14 -56°; C12-C13-O14-H40 -178°; C15-C16-N17-O18 123°", "relative_energy_kcal_per_mol": 0.00}
{"conformer": "2", "shape": "O1-C2-C3-C4 132°; C10-C11-C12-C13 -65°; C11-C12-C13-O14 -177°; C12-C13-O14-H40 61°; C15-C16-N17-O18 -121°", "relative_energy_kcal_per_mol": 0.80}
{"conformer": "3", "shape": "O1-C2-C3-C4 64°; C10-C11-C12-C13 -61°; C11-C12-C13-O14 -172°; C12-C13-O14-H40 -62°; C15-C16-N17-O18 121°", "relative_energy_kcal_per_mol": 1.12}
{"conformer": "4", "shape": "O1-C2-C3-C4 133°; C10-C11-C12-C13 75°; C11-C12-C13-O14 -69°; C12-C13-O14-H40 82°; C15-C16-N17-O18 -2°", "relative_energy_kcal_per_mol": 1.46}
{"conformer": "5", "shape": "O1-C2-C3-C4 132°; C10-C11-C12-C13 -56°; C11-C12-C13-O14 -63°; C12-C13-O14-H40 61°; C15-C16-N17-O18 60°", "relative_energy_kcal_per_mol": 1.77}

**COc1nc(S(C)(=O)=O)cnc1F**

{"conformer": "1", "shape": "C1-O2-C3-N4 -2°; N4-C5-S6-C7 -60°", "relative_energy_kcal_per_mol": 0.00}
{"conformer": "2", "shape": "C1-O2-C3-N4 0°; N4-C5-S6-C7 -180°", "relative_energy_kcal_per_mol": 3.86}
{"conformer": "3", "shape": "C1-O2-C3-N4 153°; N4-C5-S6-C7 52°", "relative_energy_kcal_per_mol": 6.22}
{"conformer": "4", "shape": "C1-O2-C3-N4 179°; N4-C5-S6-C7 0°", "relative_energy_kcal_per_mol": 7.56}

**COc1cc(Cl)c(C)cc1OC/C=N\c1ncc(Cl)nc1OCN**

{"conformer": "1", "shape": "C1-O2-C3-C4 0°; C9-C10-O11-C12 13°; C10-O11-C12-C13 150°; O11-C12-C13-N14 -24°; C13-N14-C15-N16 128°", "relative_energy_kcal_per_mol": 0.00}
{"conformer": "2", "shape": "C1-O2-C3-C4 24°; C9-C10-O11-C12 171°; C10-O11-C12-C13 86°; O11-C12-C13-N14 -1°; C13-N14-C15-N16 -109°", "relative_energy_kcal_per_mol": 0.72}
{"conformer": "3", "shape": "C1-O2-C3-C4 -1°; C9-C10-O11-C12 130°; C10-O11-C12-C13 109°; O11-C12-C13-N14 -156°; C13-N14-C15-N16 -50°", "relative_energy_kcal_per_mol": 1.04}
{"conformer": "4", "shape": "C1-O2-C3-C4 111°; C9-C10-O11-C12 119°; C10-O11-C12-C13 -69°; O11-C12-C13-N14 111°; C13-N14-C15-N16 63°", "relative_energy_kcal_per_mol": 1.24}
{"conformer": "5", "shape": "C1-O2-C3-C4 0°; C9-C10-O11-C12 -1°; C10-O11-C12-C13 179°; O11-C12-C13-N14 155°; C13-N14-C15-N16 45°", "relative_energy_kcal_per_mol": 1.55}